Bond dissociation enthalpies, computed (gas phase, 298.15 K, ±0.02 eV)

CC(Cl)CC1CC1:

bond,radicals formed,bond dissociation enthalpy (eV)
C-H,CC(Cl)CC1[CH]C1 + [H],4.719
C-H,CC(Cl)C[C]1CC1 + [H],4.615
C-H,[CH2]C(Cl)CC1CC1 + [H],4.405
C-C,[CH2]C(C)Cl + [CH]1CC1,4.277
C-H,C[C](Cl)CC1CC1 + [H],4.189
C-H,CC(Cl)[CH]C1CC1 + [H],4.161
C-C,[CH3] + Cl[CH]CC1CC1,3.863
C-Cl,C[CH]CC1CC1 + [Cl],3.723
C-C,C[CH]Cl + [CH2]C1CC1,3.712

c1cc(SCC2CCCC2)ncn1:

bond,radicals formed,bond dissociation enthalpy (eV)
C-H,[c]1cncnc1SCC1CCCC1 + [H],4.964
C-H,[c]1nccc(SCC2CCCC2)n1 + [H],4.702
C-H,[c]1cc(SCC2CCCC2)ncn1 + [H],4.652
C-H,[CH]1CCCC1CSc1ccncn1 + [H],4.184
C-H,[CH]1CCC(CSc2ccncn2)C1 + [H],4.169
C-H,[CH](Sc1ccncn1)C1CCCC1 + [H],4.097
C-H,c1cc(SC[C]2CCCC2)ncn1 + [H],4.051
C-S,[c]1ccncn1 + [S]CC1CCCC1,3.733
C-C,[CH2]Sc1ccncn1 + [CH]1CCCC1,3.501
C-S,[S]c1ccncn1 + [CH2]C1CCCC1,3.391

O=C1CC(C(F)(F)F)C(=O)O1:

bond,radicals formed,bond dissociation enthalpy (eV)
C-F,O=C1CC([C](F)F)C(=O)O1 + [F],5.475
C-H,O=C1C[C](C(F)(F)F)C(=O)O1 + [H],4.202
C-H,O=C1[CH]C(C(F)(F)F)C(=O)O1 + [H],4.180
C-C,O=C1[CH]CC(=O)O1 + F[C](F)F,3.848

CC(=O)Oc1ccc(C)cc1:

bond,radicals formed,bond dissociation enthalpy (eV)
C-H,CC(=O)Oc1[c]cc(C)cc1 + [H],4.928
C-H,CC(=O)Oc1c[c]c(C)cc1 + [H],4.888
C-C,CC(=O)Oc1cc[c]cc1 + [CH3],4.497
C-O,CC([O])=O + Cc1cc[c]cc1,4.338
C-H,[CH2]C(=O)Oc1ccc(C)cc1 + [H],4.271
C-C,[CH3] + Cc1ccc(O[C]=O)cc1,4.057
C-H,[CH2]c1ccc(OC(C)=O)cc1 + [H],3.881
C-O,C[C]=O + Cc1ccc([O])cc1,3.242

CC(NN)c1cscn1:

bond,radicals formed,bond dissociation enthalpy (eV)
C-H,CC(NN)c1[c]scn1 + [H],5.161
C-H,CC(NN)c1cs[c]n1 + [H],4.829
C-H,[CH2]C(NN)c1cscn1 + [H],4.456
C-C,C[CH]NN + [c]1cscn1,4.343
N-H,CC(N[NH])c1cscn1 + [H],3.565
C-H,C[C](NN)c1cscn1 + [H],3.541
N-H,CC([N]N)c1cscn1 + [H],3.448
C-C,[CH3] + NN[CH]c1cscn1,3.308
N-N,CC([NH])c1cscn1 + [NH2],2.844
C-N,C[CH]c1cscn1 + [NH]N,2.474

COC1NCNCC1CN:

bond,radicals formed,bond dissociation enthalpy (eV)
N-H,COC1NCNCC1C[NH] + [H],4.337
C-H,COC1NCNC[C]1CN + [H],4.292
C-H,[CH2]OC1NCNCC1CN + [H],4.194
N-H,COC1[N]CNCC1CN + [H],4.166
N-H,COC1NC[N]CC1CN + [H],4.157
C-H,COC1N[CH]NCC1CN + [H],4.066
C-H,CO[C]1NCNCC1CN + [H],4.054
C-H,COC1NCN[CH]C1CN + [H],3.992
C-H,COC1NCNCC1[CH]N + [H],3.926
C-N,[CH2]C1CNCNC1OC + [NH2],3.715
C-O,C[O] + NCC1[CH]NCNC1,3.648
C-C,COC1[CH]CNCN1 + [CH2]N,3.644
C-O,[CH3] + NCC1CNCNC1[O],3.578

O=C(OCCl)c1cccc(C(F)(F)F)c1:

bond,radicals formed,bond dissociation enthalpy (eV)
C-F,O=C(OCCl)c1cccc([C](F)F)c1 + [F],5.163
C-H,O=C(OCCl)c1[c]c(C(F)(F)F)ccc1 + [H],5.010
C-H,O=C(OCCl)c1cc[c]c(C(F)(F)F)c1 + [H],4.959
C-H,O=C(OCCl)c1c[c]cc(C(F)(F)F)c1 + [H],4.935
C-H,O=C(OCCl)c1[c]ccc(C(F)(F)F)c1 + [H],4.901
C-C,O=C(OCCl)c1c[c]ccc1 + F[C](F)F,4.708
C-C,O=[C]OCCl + FC(F)(F)c1c[c]ccc1,4.630
C-H,O=C(O[CH]Cl)c1cccc(C(F)(F)F)c1 + [H],4.207
C-O,O=[C]c1cccc(C(F)(F)F)c1 + [O]CCl,4.153
C-O,[O]C(=O)c1cccc(C(F)(F)F)c1 + [CH2]Cl,3.706
C-Cl,[CH2]OC(=O)c1cccc(C(F)(F)F)c1 + [Cl],3.496

CC(=O)OCOC(C)=O:

bond,radicals formed,bond dissociation enthalpy (eV)
C-H,CC(=O)O[CH]OC(C)=O + [H],4.368
C-H,[CH2]C(=O)OCOC(C)=O + [H],4.273
C-O,C[C]=O + CC(=O)OC[O],4.181
C-C,[CH3] + CC(=O)OCO[C]=O,4.106
C-O,CC([O])=O + [CH2]OC(C)=O,3.885